**Conformers (calculated, isolated molecules, atoms numbered as in the SMILES, hydrogens last, ±0.1 kcal/mol)**

**CC(=O)[C@H]1CC[C@H]2[C@@H](CNC[C@@H]2OC(F)(F)F)NC1**

conformer,shape,relative energy (kcal/mol)
1,C1-C2-C4-C5 -57°; C11-C12-O13-C14 104°; C12-O13-C14-F15 -178°; C6 on C7 equatorial; N18 on C8 equatorial; O13 on C12 equatorial,0.00
2,C1-C2-C4-C5 179°; C11-C12-O13-C14 104°; C12-O13-C14-F15 -57°; C6 on C7 equatorial; N18 on C8 equatorial; O13 on C12 equatorial,0.39
3,C1-C2-C4-C5 62°; C11-C12-O13-C14 103°; C12-O13-C14-F15 -56°; C6 on C7 equatorial; N18 on C8 equatorial; O13 on C12 equatorial,0.82
4,C1-C2-C4-C5 -42°; C11-C12-O13-C14 103°; C12-O13-C14-F15 63°; C6 on C7 equatorial; N18 on C8 equatorial; O13 on C12 equatorial,0.84
5,C1-C2-C4-C5 129°; C11-C12-O13-C14 103°; C12-O13-C14-F15 64°; C6 on C7 equatorial; N18 on C8 equatorial; O13 on C12 equatorial,0.84

**CC(=O)[C@H]1CC[C@@H]2[C@H](CNC[C@@H]2OC(F)(F)F)NC1**

conformer,shape,relative energy (kcal/mol)
1,C1-C2-C4-C5 90°; C11-C12-O13-C14 105°; C12-O13-C14-F15 64°; C6 on C7 equatorial; N18 on C8 equatorial; O13 on C12 axial,0.00
2,C1-C2-C4-C5 175°; C11-C12-O13-C14 104°; C12-O13-C14-F15 -58°; C6 on C7 equatorial; N18 on C8 equatorial; O13 on C12 axial,0.05
3,C1-C2-C4-C5 -61°; C11-C12-O13-C14 104°; C12-O13-C14-F15 -56°; C6 on C7 equatorial; N18 on C8 equatorial; O13 on C12 axial,1.51
4,C1-C2-C4-C5 -40°; C11-C12-O13-C14 99°; C12-O13-C14-F15 63°; C6 on C7 equatorial; N18 on C8 equatorial; O13 on C12 axial,1.71
5,C1-C2-C4-C5 177°; C11-C12-O13-C14 99°; C12-O13-C14-F15 -176°; C6 on C7 equatorial; N18 on C8 equatorial; O13 on C12 axial,2.05

**CC(=O)[C@H]1CC[C@H]2C[C@H](NC(=O)c3nnoc3C=O)N[C@H]21**

conformer,shape,relative energy (kcal/mol)
1,C1-C2-C4-C5 40°; C8-C9-N10-C11 77°; C9-N10-C11-O12 -2°; N10-C11-C13-N14 0°; O16-C17-C18-O19 0°,0.00
2,C1-C2-C4-C5 -179°; C8-C9-N10-C11 -171°; C9-N10-C11-O12 0°; N10-C11-C13-N14 -1°; O16-C17-C18-O19 -1°,0.04
3,C1-C2-C4-C5 142°; C8-C9-N10-C11 84°; C9-N10-C11-O12 -1°; N10-C11-C13-N14 0°; O16-C17-C18-O19 0°; hydrogen bond N20-H···O3 2.15 Å,0.30
4,C1-C2-C4-C5 149°; C8-C9-N10-C11 70°; C9-N10-C11-O12 -6°; N10-C11-C13-N14 -1°; O16-C17-C18-O19 1°; hydrogen bond N20-H···O3 2.21 Å,0.39
5,C1-C2-C4-C5 37°; C8-C9-N10-C11 83°; C9-N10-C11-O12 0°; N10-C11-C13-N14 -175°; O16-C17-C18-O19 178°; hydrogen bond N10-H···O19 1.90 Å,2.60

**CC(=O)[C@H]1CC[C@H]2C[C@@H](NC(=O)c3nnoc3C=O)N[C@@H]21**

conformer,shape,relative energy (kcal/mol)
1,C1-C2-C4-C5 66°; C8-C9-N10-C11 -167°; C9-N10-C11-O12 1°; N10-C11-C13-N14 1°; O16-C17-C18-O19 -1°,0.00
2,C1-C2-C4-C5 66°; C8-C9-N10-C11 -144°; C9-N10-C11-O12 2°; N10-C11-C13-N14 1°; O16-C17-C18-O19 -1°,0.20
3,C1-C2-C4-C5 168°; C8-C9-N10-C11 -68°; C9-N10-C11-O12 4°; N10-C11-C13-N14 2°; O16-C17-C18-O19 0°,0.43
4,C1-C2-C4-C5 -173°; C8-C9-N10-C11 179°; C9-N10-C11-O12 -3°; N10-C11-C13-N14 -1°; O16-C17-C18-O19 1°,0.53
5,C1-C2-C4-C5 -48°; C8-C9-N10-C11 -67°; C9-N10-C11-O12 3°; N10-C11-C13-N14 0°; O16-C17-C18-O19 0°,2.04

**CC(=O)[C@H]1CC[C@@H]2C[C@H](NC(=O)c3nnoc3C=O)N[C@H]21**

conformer,shape,relative energy (kcal/mol)
1,C1-C2-C4-C5 79°; C8-C9-N10-C11 67°; C9-N10-C11-O12 -5°; N10-C11-C13-N14 -1°; O16-C17-C18-O19 0°; hydrogen bond N20-H···O3 2.18 Å,0.00
2,C1-C2-C4-C5 159°; C8-C9-N10-C11 177°; C9-N10-C11-O12 2°; N10-C11-C13-N14 -1°; O16-C17-C18-O19 0°,0.46
3,C1-C2-C4-C5 153°; C8-C9-N10-C11 67°; C9-N10-C11-O12 -4°; N10-C11-C13-N14 0°; O16-C17-C18-O19 -1°,0.74
4,C1-C2-C4-C5 78°; C8-C9-N10-C11 -63°; C9-N10-C11-O12 8°; N10-C11-C13-N14 1°; O16-C17-C18-O19 0°; hydrogen bond N20-H···O3 2.20 Å,1.58
5,C1-C2-C4-C5 154°; C8-C9-N10-C11 -62°; C9-N10-C11-O12 7°; N10-C11-C13-N14 3°; O16-C17-C18-O19 -1°,2.13

**CC(=O)[C@H]1CC[C@@H]2CCCC[C@H]21**

conformer,shape,relative energy (kcal/mol)
1,C1-C2-C4-C5 149°; C6 on C7 equatorial; C4 on C12 equatorial,0.00
2,C1-C2-C4-C5 -38°; C6 on C7 equatorial; C4 on C12 equatorial,2.27
3,C1-C2-C4-C5 148°,6.30